# Acidities of CC(=O)OCC(C)S (calculated, isolated molecules, 298.15 K, from a machine-learned potential, ±0.5 kcal/mol)

{"ion_formed": "CC(=O)OCC(C)[S-]", "atom": "S", "deprotonation_enthalpy_kcal_per_mol": 346.4}
{"ion_formed": "[CH2-]C(=O)OCC(C)S", "atom": "C", "deprotonation_enthalpy_kcal_per_mol": 365.9}